Bond lengths and angles (calculated, gas phase, atoms numbered as in the SMILES, hydrogens last):

**CS[C@@H]1C[C@H](S(C)(=O)=O)CO1**

bond: length (Å)
- C1-S2: 1.801
- S2-C3: 1.787
- C3-C4: 1.539
- C4-C5: 1.535
- C5-S6: 1.788
- S6-C7: 1.766
- S6=O8: 1.435
- S6=O9: 1.435
- C5-C10: 1.527
- C10-O11: 1.419
- O11-C3: 1.424

angle: value (degrees)
- C1-S2-C3: 99.0
- S2-C3-C4: 111.0
- S2-C3-O11: 110.9
- C4-C3-O11: 106.2
- C3-C4-C5: 103.6
- C4-C5-S6: 113.1
- C4-C5-C10: 103.6
- S6-C5-C10: 112.3
- C5-S6-C7: 105.6
- C5-S6-O8: 106.9
- C5-S6-O9: 107.2
- C7-S6-O8: 108.1
- C7-S6-O9: 108.1
- O8-S6-O9: 120.0

**CS[C@@H]1C[C@@H](c2ccccc2)CO1**

bond: length (Å)
- C1-S2: 1.801
- S2-C3: 1.820
- C3-C4: 1.523
- C4-C5: 1.546
- C5-C6: 1.506
- C6:C7: 1.398
- C7:C8: 1.388
- C8:C9: 1.393
- C9:C10: 1.389
- C10:C11: 1.393
- C5-C12: 1.545
- C12-O13: 1.428
- O13-C3: 1.408
- C11:C6: 1.392

angle: value (degrees)
- C1-S2-C3: 98.3
- S2-C3-C4: 109.2
- S2-C3-O13: 113.2
- C4-C3-O13: 104.5
- C3-C4-C5: 103.5
- C4-C5-C6: 112.7
- C4-C5-C12: 102.9
- C6-C5-C12: 113.9
- C5-C6-C7: 120.5
- C5-C6-C11: 120.9
- C7-C6-C11: 118.6
- C6-C7-C8: 120.7
- C7-C8-C9: 120.2
- C8-C9-C10: 119.6

**CS[C@@H]1C[C@H](c2ccccc2)CO1**

bond: length (Å)
- C1-S2: 1.800
- S2-C3: 1.818
- C3-C4: 1.536
- C4-C5: 1.547
- C5-C6: 1.505
- C6:C7: 1.393
- C7:C8: 1.392
- C8:C9: 1.389
- C9:C10: 1.392
- C10:C11: 1.389
- C5-C12: 1.533
- C12-O13: 1.422
- O13-C3: 1.411
- C11:C6: 1.398

angle: value (degrees)
- C1-S2-C3: 98.7
- S2-C3-C4: 108.3
- S2-C3-O13: 112.7
- C4-C3-O13: 106.3
- C3-C4-C5: 104.2
- C4-C5-C6: 115.0
- C4-C5-C12: 102.4
- C6-C5-C12: 113.6
- C5-C6-C7: 120.7
- C5-C6-C11: 120.7
- C7-C6-C11: 118.6
- C6-C7-C8: 120.9
- C7-C8-C9: 120.0
- C8-C9-C10: 119.6

**CS[C@@H]1CCOC1**

bond: length (Å)
- C1-S2: 1.799
- S2-C3: 1.807
- C3-C4: 1.538
- C4-C5: 1.521
- C5-O6: 1.419
- O6-C7: 1.417
- C7-C3: 1.545

angle: value (degrees)
- C1-S2-C3: 99.3
- S2-C3-C4: 114.1
- S2-C3-C7: 108.4
- C4-C3-C7: 103.3
- C3-C4-C5: 102.1
- C4-C5-O6: 103.9
- C5-O6-C7: 105.6
- O6-C7-C3: 106.6

**CS[C@@H]1CO[C@H](Br)C1**

bond: length (Å)
- C1-S2: 1.801
- S2-C3: 1.803
- C3-C4: 1.529
- C4-O5: 1.430
- O5-C6: 1.375
- C6-Br7: 2.003
- C6-C8: 1.527
- C8-C3: 1.543

angle: value (degrees)
- C1-S2-C3: 102.2
- S2-C3-C4: 114.9
- S2-C3-C8: 117.1
- C4-C3-C8: 103.4
- C3-C4-O5: 104.5
- C4-O5-C6: 106.9
- O5-C6-Br7: 110.5
- O5-C6-C8: 107.4
- Br7-C6-C8: 109.9
- C6-C8-C3: 103.3

**CS[C@@H]1CO[C@@H](C)C1**

bond: length (Å)
- C1-S2: 1.799
- S2-C3: 1.806
- C3-C4: 1.546
- C4-O5: 1.415
- O5-C6: 1.425
- C6-C7: 1.506
- C6-C8: 1.523
- C8-C3: 1.536

angle: value (degrees)
- C1-S2-C3: 99.5
- S2-C3-C4: 108.3
- S2-C3-C8: 114.3
- C4-C3-C8: 103.1
- C3-C4-O5: 106.4
- C4-O5-C6: 105.8
- O5-C6-C7: 109.1
- O5-C6-C8: 103.2
- C7-C6-C8: 115.7
- C6-C8-C3: 102.8